## Reaction energies (computed, gas phase, 298.15 K, machine-learned potential, ±0.5 kcal/mol)

reaction	reaction enthalpy (kcal/mol)	ΔG (kcal/mol)
CC(Cl)CCC=O + NO (hydroxylamine) → CC(Cl)CCC=NO + O (water)	-11.6	-10.1
CC(Cl)CCC=O + CO (methanol) → COC(O)CCC(C)Cl	-11.0	1.8
CC(Cl)CCC=O + CN (methylamine) → CN=CCCC(C)Cl + O (water)	-3.3	-2.2
CC(Cl)CCC=O + [H][H] (hydrogen) → CC(Cl)CCCO	-15.9	-7.2
CC(Cl)CCC=O + ClCl (chlorine) → CC(Cl)(Cl)CCC=O + Cl (hydrogen chloride)	-28.1	-27.4
CC(Cl)CCC=O + ClCl (chlorine) → CC(Cl)CC(Cl)C=O + Cl (hydrogen chloride)	-27.7	-27.3
CC(Cl)CCC=O + OO (hydrogen peroxide) → CC(Cl)CCC(=O)O + O (water)	-88.7	-87.4
CC(Cl)CCC=O + C#N (hydrogen cyanide) → CC(Cl)CCC(O)C#N	-12.2	-1.1
C=CC=NNC(C)=O + [H][H] (hydrogen) → C=CCNNC(C)=O	-13.7	-5.6
C=CC=NNC(C)=O + Cl (hydrogen chloride) → CC(=O)NN=CC(C)Cl	-12.2	-1.7
C=CC=NNC(C)=O + O (water) → CC(=O)NN=CCCO	-4.9	5.8
C=CC=NNC(C)=O + C (methane) → C=CC (propene) + C=NNC(C)=O	10.4	8.4
C=CC=NNC(C)=O + O (water) → C=CC=NN + CC(=O)O (acetic acid)	3.8	2.5
C=CC=NNC(C)=O + Br (hydrogen bromide) → CC(=O)NN=CC(C)Br	-14.5	-3.9
C=CC=NNC(C)=O + O (water) → CC(=O)NN=CC(C)O	-8.3	2.7
C=CC=NNC(C)=O + C (methane) → C=C (ethylene) + CC=NNC(C)=O	8.2	6.9
NCCC(Cl)C(F)F + ClCl (chlorine) → NCCC(Cl)(Cl)C(F)F + Cl (hydrogen chloride)	-24.5	-23.2
NCCC(Cl)C(F)F → NCCC=C(F)F + Cl (hydrogen chloride)	19.4	8.4
NCCC(Cl)C(F)F + C (methane) → CC(Cl)C(F)F + CCN (ethylamine)	3.8	1.7
NCCC(Cl)C(F)F + C (methane) → CCC(Cl)C(F)F + CN (methylamine)	5.6	3.6
NCCC(Cl)C(F)F + ClCl (chlorine) → NCC(Cl)C(Cl)C(F)F + Cl (hydrogen chloride)	-27.2	-26.4
NCCC(Cl)C(F)F + O (water) → NCCC(O)C(F)F + Cl (hydrogen chloride)	4.4	4.5
NCCC(Cl)C(F)F → NCC=CC(F)F + Cl (hydrogen chloride)	15.2	4.1
NC=CCCl + [H][H] (hydrogen) → NCCCCl	-23.5	-15.0
NC=CCCl + ClCl (chlorine) → NC=CC(Cl)Cl + Cl (hydrogen chloride)	-26.1	-25.7
NC=CCCl + Cl (hydrogen chloride) → NCC(Cl)CCl	-10.5	0.3
NC=CCCl + Br (hydrogen bromide) → NC(Br)CCCl	-17.2	-6.3
NC=CCCl + C=CC=C (1,3-butadiene) → NC1CC=CCC1CCl	-36.4	-21.4
NC=CCCl + Br (hydrogen bromide) → NCC(Br)CCl	-12.2	-1.4
NC=CCCl + O (water) → NC(O)CCCl	-11.2	-0.1
NC=CCCl + BrBr (bromine) → NC(Br)C(Br)CCl	-26.1	-14.6
C=CN1C=CCC1 + [H][H] (hydrogen) → C=CN1CCCC1	-24.1	-15.6
C=CN1C=CCC1 + BrBr (bromine) → BrCC(Br)N1C=CCC1	-28.9	-17.9
C=CN1C=CCC1 + Cl (hydrogen chloride) → ClCCN1C=CCC1	-7.8	2.8
C=CN1C=CCC1 + C=CC=C (1,3-butadiene) → C1=CCC(N2C=CCC2)CC1	-33.9	-19.1
C=CN1C=CCC1 + Cl (hydrogen chloride) → CC(Cl)N1C=CCC1	-15.6	-4.8
C=CN1C=CCC1 + O (water) → CC(O)N1C=CCC1	-11.0	0.4
C=CN1C=CCC1 + ClCl (chlorine) → C=CN1C=CC(Cl)C1 + Cl (hydrogen chloride)	-31.3	-30.9
C=CN1C=CCC1 + Br (hydrogen bromide) → C=CN1CCC(Br)C1	-12.2	-1.5
FCC1C=CCC1 + Br (hydrogen bromide) → FCC1CCCC1Br	-16.2	-5.4
FCC1C=CCC1 + C (methane) → CC1C=CCC1 + CF (fluoromethane)	6.2	5.0
FCC1C=CCC1 + Cl (hydrogen chloride) → FCC1CCCC1Cl	-14.3	-3.6
FCC1C=CCC1 + BrBr (bromine) → FCC1CCC(Br)C1Br	-28.7	-17.3
FCC1C=CCC1 + Cl (hydrogen chloride) → FCC1CCC(Cl)C1	-15.0	-4.1
FCC1C=CCC1 + ClCl (chlorine) → FC(Cl)C1C=CCC1 + Cl (hydrogen chloride)	-32.0	-31.4
FCC1C=CCC1 + O (water) → OC1CCC(CF)C1	-9.8	2.2
FCC1C=CCC1 + ClCl (chlorine) → FCC1C=CC(Cl)C1 + Cl (hydrogen chloride)	-31.0	-30.5
Cc1ccc(N)nc1 + O[N+](=O)[O-] (nitric acid) → Cc1cnc(N)cc1[N+](=O)[O-] + O (water)	-27.7	-25.7
Cc1ccc(N)nc1 + O[N+](=O)[O-] (nitric acid) → Cc1cnc(N)c([N+](=O)[O-])c1 + O (water)	-31.7	-30.6
Cc1ccc(N)nc1 + ClCl (chlorine) → Cc1cnc(N)cc1Cl + Cl (hydrogen chloride)	-30.5	-29.5
Cc1ccc(N)nc1 + ClCl (chlorine) → Cc1ccc(N)nc1Cl + Cl (hydrogen chloride)	-31.8	-30.9
Cc1ccc(N)nc1 + ClCl (chlorine) → Nc1ccc(CCl)cn1 + Cl (hydrogen chloride)	-27.7	-27.0
CC(CS)C(N)=O + ClCl (chlorine) → CC(Cl)(CS)C(N)=O + Cl (hydrogen chloride)	-29.3	-27.9
CC(CS)C(N)=O + C (methane) → CCC(N)=O + CCS	5.1	2.0
CC(CS)C(N)=O + C (methane) → CC (ethane) + NC(=O)CCS	4.0	2.9
CC(CS)C(N)=O + O (water) → CC(CS)C(=O)O + N (ammonia)	2.0	2.5
CC(CS)C(N)=O + ClCl (chlorine) → CC(C(N)=O)C(S)Cl + Cl (hydrogen chloride)	-27.3	-26.0
O=CC=O (glyoxal) + OO (hydrogen peroxide) → O=CC(=O)O + O (water)	-87.2	-85.9
O=CC=O (glyoxal) + [H][H] (hydrogen) → O=CCO	-24.5	-15.9
O=CC=O (glyoxal) + NO (hydroxylamine) → O=CC=NO + O (water)	-18.5	-17.3
O=CC=O (glyoxal) + O (water) → O=CC(O)O	-10.3	0.6
O=CC=O (glyoxal) + CN (methylamine) → CN=CC=O + O (water)	-10.3	-9.3
O=CC=O (glyoxal) + C#N (hydrogen cyanide) → N#CC(O)C=O	-16.2	-5.5
O=CC=O (glyoxal) + C (methane) → C=O (formaldehyde) + CC=O (acetaldehyde)	3.1	1.4
O=CC=O (glyoxal) + CO (methanol) → COC(O)C=O	-15.4	-3.2
NCC(=O)C=O + CO (methanol) → COC(O)(C=O)CN	-14.3	-0.4
NCC(=O)C=O + O (water) → NCC(O)(O)C=O	-10.9	1.7
NCC(=O)C=O + NO (hydroxylamine) → NCC(=O)C=NO + O (water)	-16.7	-14.7
NCC(=O)C=O + [H][H] (hydrogen) → NCC(O)C=O	-21.5	-11.5
NCC(=O)C=O + C#N (hydrogen cyanide) → N#CC(O)C(=O)CN	-17.0	-5.2
NCC(=O)C=O + C (methane) → CC(=O)C=O + CN (methylamine)	3.8	2.1
NCC(=O)C=O + OO (hydrogen peroxide) → NCC(=O)C(=O)O + O (water)	-87.9	-86.1
NCC(=O)C=O + CO (methanol) → COC(O)C(=O)CN	-15.8	-2.8
NCC(O)CN + ClCl (chlorine) → NCC(O)C(N)Cl + Cl (hydrogen chloride)	-34.3	-33.8
NCC(O)CN → NC=CCN + O (water)	7.6	-3.7
NCC(O)CN + C (methane) → CCN (ethylamine) + NCCO (ethanolamine)	7.9	5.5
NCC(O)CN + ClCl (chlorine) → NCC(O)(Cl)CN + Cl (hydrogen chloride)	-37.8	-36.9
NCC(O)CN → NCC(=O)CN + [H][H] (hydrogen)	16.5	6.5
NCC(O)CN + C (methane) → CC(O)CN + CN (methylamine)	5.1	2.9
C=CCC(O)S + [H][H] (hydrogen) → CCCC(O)S	-29.9	-21.5
C=CCC(O)S + O (water) → OCCCC(O)S	-8.6	3.5
C=CCC(O)S + Cl (hydrogen chloride) → CC(Cl)CC(O)S	-18.0	-7.3
C=CCC(O)S + BrBr (bromine) → OC(S)CC(Br)CBr	-29.8	-18.6
C=CCC(O)S + C (methane) → C=CC (propene) + CC(O)S	2.6	0.6
C=CCC(O)S + ClCl (chlorine) → C=CC(Cl)C(O)S + Cl (hydrogen chloride)	-28.7	-28.2
C=CCC(O)S + Cl (hydrogen chloride) → OC(S)CCCCl	-14.3	-3.7
C=CCC(O)S → C=CC=CS + O (water)	7.0	-4.2